Dissociation curves of O=C1CCO1 and Clc1ccccc1, C···C, computed (isolated molecules, molecules kept rigid in the shapes that they have in contact, zero with the same shapes far apart, ±0.004 eV)

distance (Å): energy (eV)
2.90: -0.103
3.10: -0.205
3.30: -0.227
3.50: -0.215
3.70: -0.189
4.00: -0.148
4.30: -0.113
4.80: -0.072
5.30: -0.047
6.30: -0.023
7.30: -0.014
9.30: -0.006